# Bond strengths (computed, isolated molecules, 298.15 K, some bonds left out, machine-learned potential, ±0.5 kcal/mol)

## C=CNC(C#CC)C=C

bond: radicals formed; bond dissociation enthalpy (kcal/mol)
- C-N: [CH]=C + C=CC([NH])C#CC; 100.5
- C-N: C=C[NH] + C=C[CH]C#CC; 48.9
- C-C: C=C[CH]NC=C + [C]#CC; 100.3
- C-C: [C]#CC(C=C)NC=C + [CH3]; 125.1
- C-C: C=CN[CH]C#CC + [CH]=C; 80.9
- C-H: [CH]=CNC(C#CC)C=C + [H]; 113.7
- C-H: C=[C]NC(C#CC)C=C + [H]; 107.2
- N-H: C=C[N]C(C#CC)C=C + [H]; 86.7
- C-H: C=CN[C](C#CC)C=C + [H]; 73.5
- C-H: [CH2]C#CC(C=C)NC=C + [H]; 91.1
- C-H: C=[C]C(C#CC)NC=C + [H]; 110.2
- C-H: [CH]=CC(C#CC)NC=C + [H]; 112.0

## C=CNC(C#N)C=C

- C-N: [CH]=C + C=CC([NH])C#N; 101.7
- C-N: C=C[NH] + C=C[CH]C#N; 51.0
- C-C: C=C[CH]NC=C + [C]#N; 95.6
- C-C: C=CN[CH]C#N + [CH]=C; 82.6
- C-H: [CH]=CNC(C#N)C=C + [H]; 113.9
- C-H: C=[C]NC(C#N)C=C + [H]; 108.2
- N-H: C=C[N]C(C#N)C=C + [H]; 86.9
- C-H: C=CN[C](C#N)C=C + [H]; 72.4
- C-H: C=[C]C(C#N)NC=C + [H]; 111.0
- C-H: [CH]=CC(C#N)NC=C + [H]; 112.7

## C=CNC(C)C=C

- C-N: [CH]=C + C=CC(C)[NH]; 99.9
- C-N: C=C[NH] + C=C[CH]C; 56.7
- C-C: C=C[CH]NC=C + [CH3]; 67.7
- C-C: C=CN[CH]C + [CH]=C; 91.4
- C-H: [CH]=CNC(C)C=C + [H]; 112.7
- C-H: C=[C]NC(C)C=C + [H]; 106.4
- N-H: C=C[N]C(C)C=C + [H]; 85.7
- C-H: C=CN[C](C)C=C + [H]; 76.4
- C-H: [CH2]C(C=C)NC=C + [H]; 102.5
- C-H: C=[C]C(C)NC=C + [H]; 107.7
- C-H: [CH]=CC(C)NC=C + [H]; 111.3

## C=CNC(C=C)C(=C)C

- C-N: [CH]=C + C=CC([NH])C(=C)C; 100.4
- C-N: C=C[NH] + C=C[CH]C(=C)C; 48.5
- C-C: C=CN[CH]C(=C)C + [CH]=C; 79.8
- C-C: C=C[CH]NC=C + C=[C]C; 76.0
- C-C: C=[C]C(C=C)NC=C + [CH3]; 99.8
- C-H: [CH]=CNC(C=C)C(=C)C + [H]; 113.4
- C-H: C=[C]NC(C=C)C(=C)C + [H]; 107.3
- N-H: C=C[N]C(C=C)C(=C)C + [H]; 86.2
- C-H: C=CN[C](C=C)C(=C)C + [H]; 74.9
- C-H: C=[C]C(NC=C)C(=C)C + [H]; 108.7
- C-H: [CH]=CC(NC=C)C(=C)C + [H]; 110.2
- C-H: [CH]=C(C)C(C=C)NC=C + [H]; 112.1
- C-H: [CH2]C(=C)C(C=C)NC=C + [H]; 89.3

## C=CNC(C=C)C(=O)OC

- C-N: [CH]=C + C=CC([NH])C(=O)OC; 101.8
- C-N: C=C[NH] + C=C[CH]C(=O)OC; 54.1
- C-C: C=CN[CH]C(=O)OC + [CH]=C; 80.1
- C-C: C=C[CH]NC=C + CO[C]=O; 71.6
- C-O: C=CNC([C]=O)C=C + C[O]; 101.6
- C-H: [CH]=CNC(C=C)C(=O)OC + [H]; 113.1
- C-H: C=[C]NC(C=C)C(=O)OC + [H]; 107.7
- N-H: C=C[N]C(C=C)C(=O)OC + [H]; 89.4
- C-H: C=CN[C](C=C)C(=O)OC + [H]; 74.7
- C-H: C=[C]C(NC=C)C(=O)OC + [H]; 110.3
- C-H: [CH]=CC(NC=C)C(=O)OC + [H]; 112.0
- C-H: [CH2]OC(=O)C(C=C)NC=C + [H]; 101.0

## C=CNC(C=C)C(C)(C)C

- C-N: [CH]=C + C=CC([NH])C(C)(C)C; 98.5
- C-N: C=C[NH] + C=C[CH]C(C)(C)C; 56.4
- C-C: C=CN[CH]C(C)(C)C + [CH]=C; 90.7
- C-C: C=C[CH]NC=C + C[C](C)C; 63.2
- C-C: C=CNC(C=C)[C](C)C + [CH3]; 87.2
- C-H: [CH]=CNC(C=C)C(C)(C)C + [H]; 112.6
- C-H: C=[C]NC(C=C)C(C)(C)C + [H]; 106.2
- N-H: C=C[N]C(C=C)C(C)(C)C + [H]; 83.9
- C-H: C=CN[C](C=C)C(C)(C)C + [H]; 80.4
- C-H: C=[C]C(NC=C)C(C)(C)C + [H]; 106.3
- C-H: [CH]=CC(NC=C)C(C)(C)C + [H]; 111.2
- C-H: [CH2]C(C)(C)C(C=C)NC=C + [H]; 101.8